Reaction enthalpies from bond strengths (computed, isolated molecules, 298.15 K, bond dissociation enthalpies in kJ/mol, machine-learned potential, ±2 kJ/mol):

C#Cc1cc(C=C)no1 + water (O) → C#Cc1cc(C(=C)O)no1 + hydrogen ([H][H]): ΔH 58.2 kJ/mol
  broken: C-H in C#Cc1cc(C=C)no1 453.5, O-H in water (O) 496.4
  formed: C-O in C#Cc1cc(C(=C)O)no1 456.3, H-H in hydrogen ([H][H]) 435.4

CC(C)CCCCBr + methane (C) → ethane (CC) + CCCCCCBr: ΔH 16.8 kJ/mol
  broken: C-C in CC(C)CCCCBr 368.6, C-H in methane (C) 438.0
  formed: C-C in ethane (CC) 376.5, C-H in CCCCCCBr 413.3